**Conformers of CC(=O)OCC[C@@H](F)Cl (calculated, isolated molecules, atoms numbered as in the SMILES, hydrogens last, from a machine-learned potential, ±0.004 eV)**

| conformer | shape | ΔE (eV) |
| --- | --- | --- |
| 1 | C1-C2-O4-C5 -179°; C2-O4-C5-C6 -177°; O4-C5-C6-C7 -59°; C5-C6-C7-F8 178° | 0.000 |
| 2 | C1-C2-O4-C5 180°; C2-O4-C5-C6 82°; O4-C5-C6-C7 62°; C5-C6-C7-F8 62° | 0.002 |
| 3 | C1-C2-O4-C5 180°; C2-O4-C5-C6 -82°; O4-C5-C6-C7 178°; C5-C6-C7-F8 59° | 0.036 |
| 4 | C1-C2-O4-C5 180°; C2-O4-C5-C6 80°; O4-C5-C6-C7 172°; C5-C6-C7-F8 -60° | 0.050 |
| 5 | C1-C2-O4-C5 179°; C2-O4-C5-C6 178°; O4-C5-C6-C7 -176°; C5-C6-C7-F8 175° | 0.059 |